Conformers of CSc1ccc(F)c(S(N)(=O)=O)c1, calculated (gas phase, atoms numbered as in the SMILES, hydrogens last, ±0.1 kcal/mol)

conformer: shape, relative energy (kcal/mol)
- 1: C1-S2-C3-C4 177°; C6-C8-S9-N10 56°; C8-S9-N10-H19 67°, 0.00
- 2: C1-S2-C3-C4 -179°; C6-C8-S9-N10 -58°; C8-S9-N10-H19 -121°, 0.51
- 3: C1-S2-C3-C4 -63°; C6-C8-S9-N10 -59°; C8-S9-N10-H19 -119°, 1.89
- 4: C1-S2-C3-C4 58°; C6-C8-S9-N10 -59°; C8-S9-N10-H19 111°, 2.02